Heats of reaction (computed, isolated molecules, 298.15 K, from a machine-learned potential, ±0.8 kcal/mol)

reaction: heat of reaction (kcal/mol); ΔG (kcal/mol)
- Cc1cccc(OCS)c1 + O[N+](=O)[O-] (nitric acid) = Cc1cc(OCS)ccc1[N+](=O)[O-] + O (water): -29.4; -27.2
- Cc1cccc(OCS)c1 + ClCl (chlorine) = Cc1ccc(Cl)c(OCS)c1 + Cl (hydrogen chloride): -26.3; -26.1
- Cc1cccc(OCS)c1 + ClCl (chlorine) = Cc1cccc(OC(S)Cl)c1 + Cl (hydrogen chloride): -27.8; -27.4
- Cc1cccc(OCS)c1 + ClCl (chlorine) = SCOc1cccc(CCl)c1 + Cl (hydrogen chloride): -27.4; -26.4
- Cc1cccc(OC[N+](=O)[O-])c1 + 3 [H][H] (hydrogen) = Cc1cccc(OCN)c1 + 2 O (water): -110.1; -107.1
- Cc1cccc(OC[N+](=O)[O-])c1 + O[N+](=O)[O-] (nitric acid) = Cc1cc(OC[N+](=O)[O-])ccc1[N+](=O)[O-] + O (water): -28.1; -25.7
- Cc1cccc(OC[N+](=O)[O-])c1 + ClCl (chlorine) = Cc1cc(Cl)cc(OC[N+](=O)[O-])c1 + Cl (hydrogen chloride): -29.0; -28.3
- Cc1cccc(OC[N+](=O)[O-])c1 + O[N+](=O)[O-] (nitric acid) = Cc1cc(OC[N+](=O)[O-])cc([N+](=O)[O-])c1 + O (water): -29.4; -27.8
- Cc1cccc(OCc2ccccc2)c1 + ClCl (chlorine) = Cc1cccc(OCc2cccc(Cl)c2)c1 + Cl (hydrogen chloride): -29.5; -28.7
- Cc1cccc(OCc2ccccc2)c1 + ClCl (chlorine) = Cc1cccc(OCc2ccccc2)c1Cl + Cl (hydrogen chloride): -28.7; -27.4
- Cc1cccc(OCc2ccccc2)c1 + C (methane) = COc1cccc(C)c1 + Cc1ccccc1 (toluene): 4.4; 0.9
- Cc1cccc(OCc2ccccc2)c1 + ClCl (chlorine) = ClCc1cccc(OCc2ccccc2)c1 + Cl (hydrogen chloride): -27.6; -26.4
- ClCOc1cccc(Br)c1 + ClCl (chlorine) = ClC(Cl)Oc1cccc(Br)c1 + Cl (hydrogen chloride): -25.4; -24.6
- ClCOc1cccc(Br)c1 + ClCl (chlorine) = ClCOc1cc(Cl)cc(Br)c1 + Cl (hydrogen chloride): -28.3; -27.7
- ClCOc1cccc(Br)c1 + O[N+](=O)[O-] (nitric acid) = O=[N+]([O-])c1c(Br)cccc1OCCl + O (water): -20.5; -19.2
- ClCOc1cccc(Br)c1 + O[N+](=O)[O-] (nitric acid) = O=[N+]([O-])c1cc(Br)cc(OCCl)c1 + O (water): -28.4; -26.9